Reaction enthalpies from bond strengths, calculated (isolated molecules, 298.15 K, bond dissociation enthalpies in kJ/mol, from a machine-learned potential, ±2 kJ/mol):

CSc1ccc(SC)[nH]1 + O (water) -> CSc1ccc(O)[nH]1 + CS (methanethiol): ΔH 57 kJ/mol
  broken: C-S in CSc1ccc(SC)[nH]1 392, O-H in O (water) 496
  formed: C-O in CSc1ccc(O)[nH]1 471, S-H in CS (methanethiol) 360